# Conformers, computed (gas phase, atoms numbered as in the SMILES, hydrogens last, ±0.1 kcal/mol)

## C#C[C@@]1(Br)C[C@@H]2[C@@H]1[C@H](S(C)(=O)=O)OC[C@H]2C

| conformer | shape | relative energy (kcal/mol) |
| --- | --- | --- |
| 1 | C7-C8-S9-C10 -177° | 0.00 |
| 2 | C7-C8-S9-C10 -169°; C5 on C6 equatorial; C3 on C7 equatorial; S9 on C8 equatorial; C16 on C15 equatorial | 0.35 |
| 3 | C7-C8-S9-C10 -62°; C5 on C6 equatorial; C3 on C7 equatorial; S9 on C8 equatorial; C16 on C15 equatorial | 1.20 |
| 4 | C7-C8-S9-C10 71°; C5 on C6 equatorial; C3 on C7 equatorial; S9 on C8 equatorial; C16 on C15 equatorial | 1.62 |

## C#C[C@@]1(Br)C[C@H]2[C@@H]1[C@H](S(C)(=O)=O)OC[C@@H]2C

| conformer | shape | relative energy (kcal/mol) |
| --- | --- | --- |
| 1 | C7-C8-S9-C10 -180° | 0.00 |
| 2 | C7-C8-S9-C10 -179° | 3.03 |
| 3 | C7-C8-S9-C10 175° | 3.24 |
| 4 | C7-C8-S9-C10 -81° | 3.99 |
| 5 | C7-C8-S9-C10 -66° | 5.65 |

## C#C[C@@]1(Br)C[C@H]2[C@@H]1[C@H](S(C)(=O)=O)OC[C@H]2C

| conformer | shape | relative energy (kcal/mol) |
| --- | --- | --- |
| 1 | C7-C8-S9-C10 172° | 0.00 |
| 2 | C7-C8-S9-C10 -179° | 1.11 |
| 3 | C7-C8-S9-C10 -81° | 1.82 |
| 4 | C7-C8-S9-C10 180° | 2.76 |
| 5 | C7-C8-S9-C10 81° | 3.11 |

## C#C[C@@]1(Br)C[C@@H]2C[C@@H](S(N)(=O)=O)CC[C@@H]21

| conformer | shape | relative energy (kcal/mol) |
| --- | --- | --- |
| 1 | C7-C8-S9-N10 -175°; C8-S9-N10-H23 116° | 0.00 |
| 2 | C7-C8-S9-N10 65°; C8-S9-N10-H23 -119° | 0.06 |
| 3 | C7-C8-S9-N10 -172°; C8-S9-N10-H23 112° | 2.09 |
| 4 | C7-C8-S9-N10 -56°; C8-S9-N10-H23 -117° | 2.31 |
| 5 | C7-C8-S9-N10 68°; C8-S9-N10-H23 -117° | 2.40 |

## C#C[C@@]1(Br)C[C@@H]2C[C@@H](S(N)(=O)=O)CC[C@H]21

| conformer | shape | relative energy (kcal/mol) |
| --- | --- | --- |
| 1 | C7-C8-S9-N10 -168°; C8-S9-N10-H23 112°; C5 on C6 equatorial; S9 on C8 axial; C3 on C15 equatorial | 0.00 |
| 2 | C7-C8-S9-N10 -60°; C8-S9-N10-H23 121°; C5 on C6 equatorial; S9 on C8 axial; C3 on C15 equatorial | 0.28 |
| 3 | C7-C8-S9-N10 74°; C8-S9-N10-H23 117°; C5 on C6 equatorial; S9 on C8 axial; C3 on C15 equatorial | 1.43 |
| 4 | C7-C8-S9-N10 -56°; C8-S9-N10-H23 -117° | 2.30 |
| 5 | C7-C8-S9-N10 -172°; C8-S9-N10-H23 -118° | 2.31 |

## C#C[C@@]1(Br)C[C@@H]2C[C@H](S(N)(=O)=O)CC[C@@H]21

| conformer | shape | relative energy (kcal/mol) |
| --- | --- | --- |
| 1 | C7-C8-S9-N10 -62°; C8-S9-N10-H23 -115° | 0.00 |
| 2 | C7-C8-S9-N10 176°; C8-S9-N10-H23 -118° | 0.37 |
| 3 | C7-C8-S9-N10 62°; C8-S9-N10-H23 118° | 0.47 |
| 4 | C7-C8-S9-N10 178°; C8-S9-N10-H23 -117° | 0.47 |
| 5 | C7-C8-S9-N10 -62°; C8-S9-N10-H23 116° | 0.55 |